# Computed reaction thermochemistry (gas phase, 298.15 K, ±0.7 kcal/mol)

reaction	type	ΔH (kcal/mol)
C=Cc1ccncc1C1CC1 + chlorine, ClCl = C=Cc1ccncc1C1CC1Cl + hydrogen chloride, Cl	chlorination of a saturated carbon	-28.5
C=Cc1ccncc1C1CC1 + hydrogen, [H][H] = C=Cc1ccncc1C(C)C	opening of the three-membered ring with hydrogen	-35.5
C=Cc1ccncc1C1CC1 + hydrogen bromide, Br = BrCCc1ccncc1C1CC1	addition of hydrogen bromide to the C=C bond	-15.5
C=Cc1ccncc1C1CC1 + nitric acid, O[N+](=O)[O-] = C=Cc1cc([N+](=O)[O-])ncc1C1CC1 + water, O	nitration of the aromatic ring with nitric acid	-29.5